## Enthalpies of homolysis, computed (gas phase, 298.15 K, ±2 kJ/mol)

### CC(=O)OC1CNC(=O)C1

bond	radicals formed	enthalpy of homolysis (kJ/mol)
C-O	CC([O])=O + O=C1C[CH]CN1	369
C-H	CC(=O)OC1[CH]NC(=O)C1 + [H] (hydrogen atom)	386
C-C	[CH3] (methyl radical) + O=[C]OC1CNC(=O)C1	398
C-H	CC(=O)OC1[CH]C(=O)NC1 + [H] (hydrogen atom)	408
C-H	[CH2]C(=O)OC1CNC(=O)C1 + [H] (hydrogen atom)	412
C-H	CC(=O)O[C]1CNC(=O)C1 + [H] (hydrogen atom)	414
C-O	C[C]=O (acetyl radical) + [O]C1CNC(=O)C1	422
N-H	CC(=O)OC1C[N]C(=O)C1 + [H] (hydrogen atom)	453

### CC(=O)ON1CC(Br)CC1=O

bond	radicals formed	enthalpy of homolysis (kJ/mol)
N-O	CC([O])=O + O=C1CC(Br)C[N]1	249
C-Br	CC(=O)ON1C[CH]CC1=O + [Br] (bromine atom)	285
C-O	C[C]=O (acetyl radical) + [O]N1CC(Br)CC1=O	296
C-H	CC(=O)ON1[CH]C(Br)CC1=O + [H] (hydrogen atom)	383
C-H	CC(=O)ON1CC(Br)[CH]C1=O + [H] (hydrogen atom)	395
C-C	[CH3] (methyl radical) + O=[C]ON1CC(Br)CC1=O	405
C-H	CC(=O)ON1C[C](Br)CC1=O + [H] (hydrogen atom)	407
C-H	[CH2]C(=O)ON1CC(Br)CC1=O + [H] (hydrogen atom)	414

### CC(=O)ON1CC(C#N)CC1=O

bond	radicals formed	enthalpy of homolysis (kJ/mol)
N-O	CC([O])=O + N#CC1C[N]C(=O)C1	245
C-O	C[C]=O (acetyl radical) + N#CC1CC(=O)N([O])C1	294
C-H	CC(=O)ON1C[C](C#N)CC1=O + [H] (hydrogen atom)	373
C-H	CC(=O)ON1[CH]C(C#N)CC1=O + [H] (hydrogen atom)	397
C-C	[CH3] (methyl radical) + N#CC1CC(=O)N(O[C]=O)C1	403
C-H	CC(=O)ON1CC(C#N)[CH]C1=O + [H] (hydrogen atom)	405
C-H	[CH2]C(=O)ON1CC(C#N)CC1=O + [H] (hydrogen atom)	414
C-C	CC(=O)ON1C[CH]CC1=O + [C]#N	482

### CC(=O)ON1CC(C(=O)O)CC1=O

bond	radicals formed	enthalpy of homolysis (kJ/mol)
N-O	CC([O])=O + O=C1CC(C(=O)O)C[N]1	244
C-O	C[C]=O (acetyl radical) + [O]N1CC(C(=O)O)CC1=O	290
C-C	CC(=O)ON1C[CH]CC1=O + O=[C]O	371
C-H	CC(=O)ON1C[C](C(=O)O)CC1=O + [H] (hydrogen atom)	375
C-H	CC(=O)ON1[CH]C(C(=O)O)CC1=O + [H] (hydrogen atom)	394
C-C	[CH3] (methyl radical) + O=[C]ON1CC(C(=O)O)CC1=O	399
C-H	CC(=O)ON1CC(C(=O)O)[CH]C1=O + [H] (hydrogen atom)	403
C-H	[CH2]C(=O)ON1CC(C(=O)O)CC1=O + [H] (hydrogen atom)	413
C-O	CC(=O)ON1CC([C]=O)CC1=O + [OH] (hydroxyl radical)	461
O-H	CC(=O)ON1CC(C([O])=O)CC1=O + [H] (hydrogen atom)	464

### CC(=O)ON1CC(C(C)(C)C)CC1=O

bond	radicals formed	enthalpy of homolysis (kJ/mol)
N-O	CC([O])=O + CC(C)(C)C1C[N]C(=O)C1	248
C-O	C[C]=O (acetyl radical) + CC(C)(C)C1CC(=O)N([O])C1	290
C-C	CC(=O)ON1C[CH]CC1=O + C[C](C)C (tert-butyl radical)	352
C-C	C[C](C)C1CC(=O)N(OC(C)=O)C1 + [CH3] (methyl radical)	359
C-H	CC(=O)ON1[CH]C(C(C)(C)C)CC1=O + [H] (hydrogen atom)	393
C-H	CC(=O)ON1CC(C(C)(C)C)[CH]C1=O + [H] (hydrogen atom)	394
C-C	[CH3] (methyl radical) + CC(C)(C)C1CC(=O)N(O[C]=O)C1	399
C-H	CC(=O)ON1C[C](C(C)(C)C)CC1=O + [H] (hydrogen atom)	400
C-H	[CH2]C(=O)ON1CC(C(C)(C)C)CC1=O + [H] (hydrogen atom)	414
C-H	[CH2]C(C)(C)C1CC(=O)N(OC(C)=O)C1 + [H] (hydrogen atom)	426

### CC(=O)ON1CC(C(C)=O)CC1=O

bond	radicals formed	enthalpy of homolysis (kJ/mol)
N-O	CC([O])=O + CC(=O)C1C[N]C(=O)C1	243
C-O	C[C]=O (acetyl radical) + CC(=O)C1CC(=O)N([O])C1	290
C-C	CC(=O)ON1C[CH]CC1=O + C[C]=O (acetyl radical)	334
C-C	CC(=O)ON1CC([C]=O)CC1=O + [CH3] (methyl radical)	359
C-H	CC(=O)ON1C[C](C(C)=O)CC1=O + [H] (hydrogen atom)	366
C-H	CC(=O)ON1[CH]C(C(C)=O)CC1=O + [H] (hydrogen atom)	391
C-H	CC(=O)ON1CC(C(C)=O)[CH]C1=O + [H] (hydrogen atom)	397
C-C	[CH3] (methyl radical) + CC(=O)C1CC(=O)N(O[C]=O)C1	399
C-H	[CH2]C(=O)C1CC(=O)N(OC(C)=O)C1 + [H] (hydrogen atom)	400
C-H	[CH2]C(=O)ON1CC(C(C)=O)CC1=O + [H] (hydrogen atom)	414